Conformers of CCCOC(=O)OCCN, calculated (gas phase, atoms numbered as in the SMILES, hydrogens last, ±0.4 kJ/mol):

conformer,shape,energy above the lowest (kJ/mol)
1,C1-C2-C3-O4 64°; C2-C3-O4-C5 -177°; C3-O4-C5-O6 0°; O4-C5-O7-C8 179°; C5-O7-C8-C9 -180°,0.00
2,C1-C2-C3-O4 -58°; C2-C3-O4-C5 -82°; C3-O4-C5-O6 -2°; O4-C5-O7-C8 178°; C5-O7-C8-C9 -180°,0.42
3,C1-C2-C3-O4 -61°; C2-C3-O4-C5 -83°; C3-O4-C5-O6 -2°; O4-C5-O7-C8 178°; C5-O7-C8-C9 -178°,1.05
4,C1-C2-C3-O4 -180°; C2-C3-O4-C5 -179°; C3-O4-C5-O6 1°; O4-C5-O7-C8 -179°; C5-O7-C8-C9 179°,1.33
5,C1-C2-C3-O4 -178°; C2-C3-O4-C5 -83°; C3-O4-C5-O6 -2°; O4-C5-O7-C8 177°; C5-O7-C8-C9 -84°,2.02